**Bonds broken and formed, computed (isolated molecules, 298.15 K, bond dissociation enthalpies in kJ/mol, machine-learned potential, ±2 kJ/mol)**

NCC(O)c1ccncc1 + hydrogen chloride, Cl -> NCC(O)(Cl)c1ccncc1 + hydrogen, [H][H]
Broken: C-H in NCC(O)c1ccncc1 342, Cl-H in hydrogen chloride, Cl 431
Formed: C-Cl in NCC(O)(Cl)c1ccncc1 299, H-H in hydrogen, [H][H] 435
ΔH = 773 - 734 = 39 kJ/mol